Bond strengths (calculated, isolated molecules, 298.15 K, some bonds left out, from a machine-learned potential, ±2 kJ/mol):

C=CCC(OC)OC

| bond | radicals formed | bond dissociation enthalpy (kJ/mol) |
| --- | --- | --- |
| C-C | [CH]=C + [CH2]C(OC)OC | 424.6 |
| C-C | [CH2]C=C + CO[CH]OC | 310.4 |
| C-O | C=CC[CH]OC + C[O] | 372.2 |
| C-O | C=CCC([O])OC + [CH3] | 345.8 |
| C-H | [CH]=CCC(OC)OC + [H] | 465.1 |
| C-H | C=[C]CC(OC)OC + [H] | 450.9 |
| C-H | C=C[CH]C(OC)OC + [H] | 362.0 |
| C-H | C=CC[C](OC)OC + [H] | 401.9 |
| C-H | [CH2]OC(CC=C)OC + [H] | 401.9 |

C=CCC(S)(OC)OC

| bond | radicals formed | bond dissociation enthalpy (kJ/mol) |
| --- | --- | --- |
| C-C | [CH]=C + [CH2]C(S)(OC)OC | 420.0 |
| C-C | [CH2]C=C + CO[C](S)OC | 297.9 |
| C-S | C=CC[C](OC)OC + [SH] | 299.1 |
| C-O | C=CC[C](S)OC + C[O] | 355.0 |
| C-H | [CH]=CCC(S)(OC)OC + [H] | 464.5 |
| C-H | C=[C]CC(S)(OC)OC + [H] | 456.2 |
| C-H | C=C[CH]C(S)(OC)OC + [H] | 359.5 |
| S-H | C=CCC([S])(OC)OC + [H] | 373.7 |
| C-H | [CH2]OC(S)(CC=C)OC + [H] | 403.8 |

CC#CC(C)(OC)OC

| bond | radicals formed | bond dissociation enthalpy (kJ/mol) |
| --- | --- | --- |
| C-C | [CH3] + [C]#CC(C)(OC)OC | 527.4 |
| C-C | [C]#CC + CO[C](C)OC | 493.8 |
| C-C | CC#C[C](OC)OC + [CH3] | 335.8 |
| C-O | CC#C[C](C)OC + C[O] | 315.9 |
| C-O | CC#CC(C)([O])OC + [CH3] | 353.1 |
| C-H | [CH2]C#CC(C)(OC)OC + [H] | 382.0 |
| C-H | [CH2]C(C#CC)(OC)OC + [H] | 432.6 |
| C-H | [CH2]OC(C)(C#CC)OC + [H] | 408.2 |

CC#CCC(OC)OC

| bond | radicals formed | bond dissociation enthalpy (kJ/mol) |
| --- | --- | --- |
| C-C | [CH3] + [C]#CCC(OC)OC | 525.7 |
| C-C | [C]#CC + [CH2]C(OC)OC | 523.1 |
| C-C | [CH2]C#CC + CO[CH]OC | 322.7 |
| C-O | CC#CC[CH]OC + C[O] | 374.1 |
| C-O | CC#CCC([O])OC + [CH3] | 348.8 |
| C-H | [CH2]C#CCC(OC)OC + [H] | 380.8 |
| C-H | CC#C[CH]C(OC)OC + [H] | 375.3 |
| C-H | CC#CC[C](OC)OC + [H] | 405.9 |
| C-H | [CH2]OC(CC#CC)OC + [H] | 404.9 |

CCCC(OC)OC

| bond | radicals formed | bond dissociation enthalpy (kJ/mol) |
| --- | --- | --- |
| C-C | [CH3] + [CH2]CC(OC)OC | 373.2 |
| C-C | [CH2]C + [CH2]C(OC)OC | 376.1 |
| C-C | [CH2]CC + CO[CH]OC | 371.1 |
| C-O | CCC[CH]OC + C[O] | 372.3 |
| C-O | CCCC([O])OC + [CH3] | 345.2 |
| C-H | [CH2]CCC(OC)OC + [H] | 424.3 |
| C-H | C[CH]CC(OC)OC + [H] | 412.1 |
| C-H | CC[CH]C(OC)OC + [H] | 417.2 |
| C-H | CCC[C](OC)OC + [H] | 402.6 |
| C-H | [CH2]OC(CCC)OC + [H] | 404.9 |

COC(C)(CCO)OC

| bond | radicals formed | bond dissociation enthalpy (kJ/mol) |
| --- | --- | --- |
| C-O | [CH3] + COC(C)([O])CCO | 346.8 |
| C-O | C[O] + CO[C](C)CCO | 374.3 |
| C-C | CO[C](CCO)OC + [CH3] | 367.1 |
| C-C | CO[C](C)OC + [CH2]CO | 371.5 |
| C-C | [CH2]C(C)(OC)OC + [CH2]O | 371.9 |
| C-O | [CH2]CC(C)(OC)OC + [OH] | 396.2 |
| C-H | [CH2]OC(C)(CCO)OC + [H] | 411.6 |
| C-H | [CH2]C(CCO)(OC)OC + [H] | 431.6 |
| C-H | COC(C)([CH]CO)OC + [H] | 421.4 |
| C-H | COC(C)(C[CH]O)OC + [H] | 404.2 |
| O-H | COC(C)(CC[O])OC + [H] | 446.0 |

COC(C)(CF)OC

| bond | radicals formed | bond dissociation enthalpy (kJ/mol) |
| --- | --- | --- |
| C-O | [CH3] + COC(C)([O])CF | 352.3 |
| C-O | C[O] + CO[C](C)CF | 367.4 |
| C-C | CO[C](CF)OC + [CH3] | 369.0 |
| C-C | CO[C](C)OC + [CH2]F | 370.1 |
| C-F | [CH2]C(C)(OC)OC + [F] | 471.7 |
| C-H | [CH2]OC(C)(CF)OC + [H] | 404.9 |
| C-H | [CH2]C(CF)(OC)OC + [H] | 433.8 |
| C-H | COC(C)([CH]F)OC + [H] | 421.8 |

COC(C)(CN)OC

| bond | radicals formed | bond dissociation enthalpy (kJ/mol) |
| --- | --- | --- |
| C-O | C[O] + CO[C](C)CN | 376.1 |
| C-C | CO[C](CN)OC + [CH3] | 369.0 |
| C-C | CO[C](C)OC + [CH2]N | 337.4 |
| C-N | [CH2]C(C)(OC)OC + [NH2] | 364.8 |
| C-H | [CH2]OC(C)(CN)OC + [H] | 400.2 |
| C-H | [CH2]C(CN)(OC)OC + [H] | 429.6 |
| C-H | COC(C)([CH]N)OC + [H] | 384.4 |
| N-H | COC(C)(C[NH])OC + [H] | 418.4 |